Isomers (calculated, gas phase, 298.15 K, machine-learned potential, ±1.1 kJ/mol)

C15H13FOS

isomer	relative enthalpy (kJ/mol)
C=CO[C@H](/C=C/c1cccs1)c1ccc(F)cc1	0
C=CO[C@H](/C=C\c1cccs1)c1ccc(F)cc1	9

C7H6N6O3

isomer	relative enthalpy (kJ/mol)
COC(=O)/C(=N\c1nn[nH]n1)c1cnco1	0
COC(=O)/C(=N/c1nn[nH]n1)c1cnco1	10

C2H6O

isomer	relative enthalpy (kJ/mol)
CCO	0
COC	51

C7H9F3O4S

isomer	relative enthalpy (kJ/mol)
C=C(CO/C=C\OC(F)(F)F)S(C)(=O)=O	0
C=C(CO/C=C/OC(F)(F)F)S(C)(=O)=O	4

C19H31N3O

isomer	relative enthalpy (kJ/mol)
CC[C@H]1CCC[C@H]2NCCC[C@@H](COc3cnccn3)[C@@H]2CC1	0
CC[C@H]1CCC[C@H]2NCCC[C@@H](COc3cnccn3)[C@H]2CC1	2
CC[C@H]1CCC[C@H]2NCCC[C@H](COc3cnccn3)[C@@H]2CC1	5
CC[C@H]1CCC[C@H]2NCCC[C@H](COc3cnccn3)[C@H]2CC1	22

C12H13ClO2S

isomer	relative enthalpy (kJ/mol)
C=CO[C@H](/C=C/[S@](C)=O)c1ccc(Cl)cc1	0
C=CO[C@H](/C=C/[S@@](C)=O)c1ccc(Cl)cc1	0
C=CO[C@H](/C=C\[S@](C)=O)c1ccc(Cl)cc1	5
C=CO[C@H](/C=C\[S@@](C)=O)c1ccc(Cl)cc1	8